Conformers, computed (isolated molecules, atoms numbered as in the SMILES, hydrogens last, ±0.4 kJ/mol)

**NC[C@]1(CC[C@]23CC[C@H]2CN3)CC[C@@H]2Cc3ccccc3C[C@H]2C1**

conformer: shape, energy above the lowest (kJ/mol)
- 1: H25-N1-C2-C3 74°; N1-C2-C3-C4 -56°; C2-C3-C4-C5 -57°; C3-C4-C5-C6 177°; C4-C5-C6-C7 -68°; C2 on C3 axial; C4 on C3 equatorial; C15 on C14 equatorial; C22 on C23 equatorial, 0.0
- 2: H25-N1-C2-C3 168°; N1-C2-C3-C4 54°; C2-C3-C4-C5 58°; C3-C4-C5-C6 -173°; C4-C5-C6-C7 167°; C2 on C3 axial; C4 on C3 equatorial; C15 on C14 equatorial; C22 on C23 equatorial, 0.3
- 3: H25-N1-C2-C3 168°; N1-C2-C3-C4 55°; C2-C3-C4-C5 57°; C3-C4-C5-C6 180°; C4-C5-C6-C7 55°; C2 on C3 axial; C4 on C3 equatorial; C15 on C14 equatorial; C22 on C23 equatorial, 1.5
- 4: H25-N1-C2-C3 164°; N1-C2-C3-C4 -68°; C2-C3-C4-C5 170°; C3-C4-C5-C6 170°; C4-C5-C6-C7 -70°; C2 on C3 axial; C4 on C3 equatorial; C15 on C14 equatorial; C22 on C23 equatorial, 4.3
- 5: H25-N1-C2-C3 162°; N1-C2-C3-C4 63°; C2-C3-C4-C5 -178°; C3-C4-C5-C6 -173°; C4-C5-C6-C7 166°; C2 on C3 axial; C4 on C3 equatorial; C15 on C14 equatorial; C22 on C23 equatorial, 5.1

**NS(=O)(=O)c1cccc2cnccc12**

- 1: H15-N1-S2-O3 -13°; N1-S2-C5-C6 -115°, 0.0
- 2: H15-N1-S2-O3 -179°; N1-S2-C5-C6 -111°, 0.3
- 3: H15-N1-S2-O3 -129°; N1-S2-C5-C6 1°, 4.6

**C=CCC(O)O**

- 1: C1-C2-C3-C4 -106°; C2-C3-C4-O5 59°; C3-C4-O5-H13 -46°; C3-C4-O6-H14 175°, 0.0
- 2: C1-C2-C3-C4 119°; C2-C3-C4-O5 -175°; C3-C4-O5-H13 -58°; C3-C4-O6-H14 -178°, 4.8
- 3: C1-C2-C3-C4 -123°; C2-C3-C4-O5 58°; C3-C4-O5-H13 50°; C3-C4-O6-H14 -177°, 7.7
- 4: C1-C2-C3-C4 119°; C2-C3-C4-O5 -66°; C3-C4-O5-H13 178°; C3-C4-O6-H14 59°, 9.0
- 5: C1-C2-C3-C4 -104°; C2-C3-C4-O5 -51°; C3-C4-O5-H13 61°; C3-C4-O6-H14 -179°, 9.8